Bonds broken and formed (calculated, gas phase, 298.15 K, bond dissociation enthalpies in kJ/mol, ±2 kJ/mol):

CP(C)c1nn[nH]n1 + chloromethane (CCl) → CP(C)C + Clc1nn[nH]n1; broken P-C in CP(C)c1nn[nH]n1 399.3, C-Cl in chloromethane (CCl) 349.7; formed P-C in CP(C)C 310.6, C-Cl in Clc1nn[nH]n1 423.6; ΔH 749.0 - 734.2 = 14.8 kJ/mol

CP(C)c1nnc(CNC2CCNC2)n1C(F)F + hydrogen chloride (Cl) → CP(C)c1nnc(CNC2CCNC2)n1C(F)(F)Cl + hydrogen ([H][H]); broken C-H in CP(C)c1nnc(CNC2CCNC2)n1C(F)F 430.0, Cl-H in hydrogen chloride (Cl) 431.1; formed C-Cl in CP(C)c1nnc(CNC2CCNC2)n1C(F)(F)Cl 339.5, H-H in hydrogen ([H][H]) 435.4; ΔH 861.1 - 774.9 = 86.2 kJ/mol